**Computed isomers (isolated molecules, 298.15 K)**

**C14H18FN3O2S (±0.3 kcal/mol)**

isomer: ΔH relative to the lowest isomer listed (kcal/mol)
C#C[C@H]1C[C@@]2(F)CSC[C@]2(C(N)=O)[C@](C#N)(CN)[C@@H]1OC: 0.6
C#C[C@H]1C[C@]2(F)CSC[C@]2(C(N)=O)[C@](C#N)(CN)[C@@H]1OC: 0.0
C#C[C@H]1C[C@]2(F)CSC[C@@]2(C(N)=O)[C@](C#N)(CN)[C@H]1OC: 1.8
C#C[C@H]1C[C@]2(F)CSC[C@]2(C(N)=O)[C@](C#N)(CN)[C@H]1OC: 2.3

**C7H11NO (±0.4 kcal/mol)**

C#C[C@H](CN)CC(C)=O: 24.1
NCCCc1ccco1: 0.0

**CH3N3O4 (±0.4 kcal/mol)**

NN(C(=O)O)[N+](=O)[O-]: 0.0
O=C(NO)N[N+](=O)[O-]: 16.4

**C2H2BrFO (±0.2 kcal/mol)**

O=C(F)CBr: 0.0
O=C(Br)CF: 9.1

**C11H11NO2 (±0.2 kcal/mol)**

C=C[C@H](O)/C=C/C(=O)c1ccncc1: 0.0
C=C[C@H](O)/C=C\C(=O)c1ccncc1: 1.0

**C6H10F2O2 (±0.2 kcal/mol)**

O[C@H]1C[C@@H](O)[C@@H](C(F)F)C1: 0.9
O[C@H]1C[C@H](O)[C@@H](C(F)F)C1: 1.0
O[C@H]1C[C@H](O)[C@H](C(F)F)C1: 2.1
O[C@@H]1C[C@H](O)[C@@H](C(F)F)C1: 0.0

**C6H12N2O2 (±0.5 kcal/mol)**

N[C@H](CC1CC1)C[N+](=O)[O-]: 79.7
CC(=O)CCOC(=N)CN: 7.5
O=[N+]([O-])[C@H]1CCCNCC1: 64.7
N#CC[C@](N)(O)CCCO: 0.0
CC(=O)O[C@H]1N[C@@H]1N(C)C: 28.0

**C8H15NO (±0.2 kcal/mol)**

C=CCC[C@H](CN)[C@@H]1CO1: 0.0
C=CCC[C@H](CN)[C@H]1CO1: 0.2